Calculated reaction enthalpies from bond strengths (isolated molecules, 298.15 K, bond dissociation enthalpies in kJ/mol, ±2 kJ/mol):

CC(C)CCCCC#N + hydrogen sulfide, S -> CC(C)CCCCS + hydrogen cyanide, C#N: ΔH 48 kJ/mol
  broken: C-C in CC(C)CCCCC#N 509, S-H in hydrogen sulfide, S 380
  formed: C-S in CC(C)CCCCS 313, C-H in hydrogen cyanide, C#N 528

CC(C)CCCCC(C)(C)C + bromine, BrBr -> CC(C)(C)Br + CC(C)CCCCBr: ΔH -45 kJ/mol
  broken: C-C in CC(C)CCCCC(C)(C)C 359, Br-Br in bromine, BrBr 192
  formed: C-Br in CC(C)(C)Br 297, C-Br in CC(C)CCCCBr 299